## Bond lengths and angles (calculated, gas phase, atoms numbered as in the SMILES, hydrogens last)

### C[C@H]1CCS[C@H](C#N)C[C@H]1NN

bond: length (Å)
C1-C2: 1.526
C2-C3: 1.535
C3-C4: 1.528
C4-S5: 1.810
S5-C6: 1.815
C6-C7: 1.467
C7#N8: 1.157
C6-C9: 1.535
C9-C10: 1.533
C10-N11: 1.463
N11-N12: 1.426
C10-C2: 1.532
C1-H13: 1.091
C1-H14: 1.087
C1-H15: 1.090
C2-H16: 1.096
C3-H17: 1.092
C3-H18: 1.092
C4-H19: 1.090
C4-H20: 1.090
C6-H21: 1.091
C9-H22: 1.091
C9-H23: 1.090
C10-H24: 1.100
N11-H25: 1.012
N12-H26: 1.010
N12-H27: 1.017

angle: value (degrees)
C1-C2-C3: 108.9
C1-C2-C10: 113.1
C3-C2-C10: 113.4
C2-C3-C4: 116.9
C3-C4-S5: 114.4
C4-S5-C6: 103.3
S5-C6-C7: 110.9
S5-C6-C9: 115.8
C7-C6-C9: 110.2
C6-C7-N8: 177.3
C6-C9-C10: 113.8
C9-C10-N11: 109.5
C9-C10-C2: 114.7
N11-C10-C2: 109.2

### C[C@H]1CCS[C@H](C#N)C[C@@H]1NN

bond: length (Å)
C1-C2: 1.529
C2-C3: 1.532
C3-C4: 1.525
C4-S5: 1.809
S5-C6: 1.822
C6-C7: 1.465
C7#N8: 1.157
C6-C9: 1.529
C9-C10: 1.531
C10-N11: 1.465
N11-N12: 1.432
C10-C2: 1.536
C1-H13: 1.090
C1-H14: 1.093
C1-H15: 1.089
C2-H16: 1.095
C3-H17: 1.094
C3-H18: 1.094
C4-H19: 1.090
C4-H20: 1.090
C6-H21: 1.091
C9-H22: 1.090
C9-H23: 1.088
C10-H24: 1.102
N11-H25: 1.011
N12-H26: 1.010
N12-H27: 1.015

angle: value (degrees)
C1-C2-C3: 107.4
C1-C2-C10: 112.7
C3-C2-C10: 113.2
C2-C3-C4: 118.6
C3-C4-S5: 114.3
C4-S5-C6: 101.8
S5-C6-C7: 110.4
S5-C6-C9: 114.9
C7-C6-C9: 109.4
C6-C7-N8: 178.1
C6-C9-C10: 114.7
C9-C10-N11: 107.4
C9-C10-C2: 111.7
N11-C10-C2: 109.6

### C[C@H]1CCS[C@@H](C#N)C[C@@H]1NN

bond: length (Å)
C1-C2: 1.529
C2-C3: 1.532
C3-C4: 1.531
C4-S5: 1.807
S5-C6: 1.814
C6-C7: 1.467
C7#N8: 1.157
C6-C9: 1.536
C9-C10: 1.531
C10-N11: 1.465
N11-N12: 1.425
C10-C2: 1.534
C1-H13: 1.089
C1-H14: 1.091
C1-H15: 1.090
C2-H16: 1.094
C3-H17: 1.090
C3-H18: 1.092
C4-H19: 1.090
C4-H20: 1.091
C6-H21: 1.091
C9-H22: 1.091
C9-H23: 1.089
C10-H24: 1.102
N11-H25: 1.010
N12-H26: 1.010
N12-H27: 1.017

angle: value (degrees)
C1-C2-C3: 109.7
C1-C2-C10: 110.2
C3-C2-C10: 114.5
C2-C3-C4: 115.2
C3-C4-S5: 114.1
C4-S5-C6: 101.9
S5-C6-C7: 110.9
S5-C6-C9: 116.2
C7-C6-C9: 110.3
C6-C7-N8: 177.5
C6-C9-C10: 115.5
C9-C10-N11: 107.8
C9-C10-C2: 115.6
N11-C10-C2: 108.0

### O=C(CCl)[C@H](O)[C@H]1CO1

bond: length (Å)
O1=C2: 1.211
C2-C3: 1.510
C3-Cl4: 1.783
C2-C5: 1.521
C5-O6: 1.399
C5-C7: 1.513
C7-C8: 1.458
C8-O9: 1.434
O9-C7: 1.428
C3-H10: 1.086
C3-H11: 1.084
C5-H12: 1.093
O6-H13: 0.967
C7-H14: 1.085
C8-H15: 1.082
C8-H16: 1.081

angle: value (degrees)
O1-C2-C3: 121.6
O1-C2-C5: 119.8
C3-C2-C5: 118.6
C2-C3-Cl4: 108.5
C2-C5-O6: 110.1
C2-C5-C7: 109.5
O6-C5-C7: 109.4
C5-C7-C8: 120.3
C5-C7-O9: 115.8
C8-C7-O9: 59.6
C7-C8-O9: 59.2
C8-O9-C7: 61.2